**Heats of reaction, calculated (isolated molecules, 298.15 K, machine-learned potential, ±0.03 eV)**

| reaction | type | reaction enthalpy (eV) | ΔG (eV) |
| --- | --- | --- | --- |
| C=CC1CCCC([N+](=O)[O-])N1 + 1,3-butadiene, C=CC=C -> O=[N+]([O-])C1CCCC(C2CC=CCC2)N1 | Diels-Alder reaction with 1,3-butadiene | -1.683 | -1.029 |
| C=CC1CCCC([N+](=O)[O-])N1 + bromine, BrBr -> O=[N+]([O-])C1CCCC(C(Br)CBr)N1 | addition of bromine to the C=C bond | -1.182 | -0.668 |
| C=CC1CCCC([N+](=O)[O-])N1 + hydrogen chloride, Cl -> CC(Cl)C1CCCC([N+](=O)[O-])N1 | addition of hydrogen chloride to the C=C bond | -0.768 | -0.288 |
| C=CC1CCCC([N+](=O)[O-])N1 + hydrogen bromide, Br -> CC(Br)C1CCCC([N+](=O)[O-])N1 | addition of hydrogen bromide to the C=C bond | -0.787 | -0.302 |
| C=CC1CCCC([N+](=O)[O-])N1 + water, O -> O=[N+]([O-])C1CCCC(CCO)N1 | addition of water to the C=C bond | -0.266 | 0.250 |
| C=CC1CCCC([N+](=O)[O-])N1 + methane, C -> ethylene, C=C + CC1CCCC([N+](=O)[O-])N1 | exchange of groups with methane | 0.185 | 0.155 |
| C=CC1CCCC([N+](=O)[O-])N1 + chlorine, ClCl -> C=CC1(Cl)CCCC([N+](=O)[O-])N1 + hydrogen chloride, Cl | chlorination of a saturated carbon | -1.389 | -1.346 |
| C=CC1CCCC([N+](=O)[O-])N1 + water, O -> CC(O)C1CCCC([N+](=O)[O-])N1 | addition of water to the C=C bond | -0.583 | -0.074 |
| COC(=O)c1ccc(OC(C)=O)s1 + water, O -> CC(=O)Oc1ccc(C(=O)O)s1 + methanol, CO | hydrolysis of the C(=O)-O bond | 0.265 | 0.210 |
| COC(=O)c1ccc(OC(C)=O)s1 + water, O -> acetic acid, CC(=O)O + COC(=O)c1ccc(O)s1 | hydrolysis of the C(=O)-O bond | -0.048 | -0.121 |
| COC(=O)c1ccc(OC(C)=O)s1 + methane, C -> CC(=O)Oc1ccc(C)s1 + methyl formate, COC=O | exchange of groups with methane | 0.485 | 0.367 |
| COC(=O)c1ccc(OC(C)=O)s1 + chlorine, ClCl -> COC(=O)c1sc(OC(C)=O)cc1Cl + hydrogen chloride, Cl | chlorination of the aromatic ring | -1.046 | -1.028 |
| COC(=O)c1ccc(OC(C)=O)s1 + chlorine, ClCl -> COC(=O)c1cc(Cl)c(OC(C)=O)s1 + hydrogen chloride, Cl | chlorination of the aromatic ring | -1.121 | -1.112 |
| COC(=O)c1ccc(OC(C)=O)s1 + chlorine, ClCl -> COC(=O)c1ccc(OC(=O)CCl)s1 + hydrogen chloride, Cl | chlorination of a saturated carbon | -0.913 | -0.881 |
| COC(=O)c1ccc(OC(C)=O)s1 + chlorine, ClCl -> CC(=O)Oc1ccc(C(=O)OCCl)s1 + hydrogen chloride, Cl | chlorination of a saturated carbon | -1.171 | -1.138 |
| COC(=O)c1ccc(OC(C)=O)s1 + nitric acid, O[N+](=O)[O-] -> COC(=O)c1cc([N+](=O)[O-])c(OC(C)=O)s1 + water, O | nitration of the aromatic ring with nitric acid | -1.119 | -1.045 |
| CC(=O)CC(c1ccccc1)c1ccncc1 + methane, C -> acetone, CC(C)=O + CC(c1ccccc1)c1ccncc1 | exchange of groups with methane | 0.124 | 0.009 |
| CC(=O)CC(c1ccccc1)c1ccncc1 + water, O -> CC(O)(O)CC(c1ccccc1)c1ccncc1 | hydration of the carbonyl group | -0.247 | 0.286 |
| CC(=O)CC(c1ccccc1)c1ccncc1 + chlorine, ClCl -> CC(=O)CC(c1ccccc1)c1ccncc1Cl + hydrogen chloride, Cl | chlorination of the aromatic ring | -1.249 | -1.217 |
| CC(=O)CC(c1ccccc1)c1ccncc1 + hydrogen cyanide, C#N -> CC(O)(C#N)CC(c1ccccc1)c1ccncc1 | addition of hydrogen cyanide to the carbonyl group | -0.499 | 0.023 |
| CC(=O)CC(c1ccccc1)c1ccncc1 + chlorine, ClCl -> CC(=O)CC(Cl)(c1ccccc1)c1ccncc1 + hydrogen chloride, Cl | chlorination of a saturated carbon | -1.111 | -1.050 |
| CC(=O)CC(c1ccccc1)c1ccncc1 + nitric acid, O[N+](=O)[O-] -> CC(=O)CC(c1ccccc1)c1ccnc([N+](=O)[O-])c1 + water, O | nitration of the aromatic ring with nitric acid | -1.280 | -1.211 |
| CC(=O)CC(c1ccccc1)c1ccncc1 + methylamine, CN -> CN=C(C)CC(c1ccccc1)c1ccncc1 + water, O | imine formation with methylamine | -0.006 | 0.043 |
| CC(=O)CC(c1ccccc1)c1ccncc1 + hydrogen, [H][H] -> CC(O)CC(c1ccccc1)c1ccncc1 | hydrogenation of the C=O bond | -0.620 | -0.232 |
| Nc1cnccc1Br + chlorine, ClCl -> Nc1c(Br)ccnc1Cl + hydrogen chloride, Cl | chlorination of the aromatic ring | -1.384 | -1.356 |
| Nc1cnccc1Br + nitric acid, O[N+](=O)[O-] -> Nc1cnc([N+](=O)[O-])cc1Br + water, O | nitration of the aromatic ring with nitric acid | -1.263 | -1.206 |
| Nc1cnccc1Br + nitric acid, O[N+](=O)[O-] -> Nc1cncc([N+](=O)[O-])c1Br + water, O | nitration of the aromatic ring with nitric acid | -0.968 | -0.912 |
| Nc1cnccc1Br + chlorine, ClCl -> Nc1cnc(Cl)cc1Br + hydrogen chloride, Cl | chlorination of the aromatic ring | -1.289 | -1.269 |
| Nc1cnccc1Br + hydrogen chloride, Cl -> Nc1cnccc1Cl + hydrogen bromide, Br | exchange of bromine for chlorine | 0.050 | 0.049 |